**Computed conformers of O=C[C@@H]1[C@@H]2[C@H](CC[C@@H](C(=O)O)N2B(O)O)CCN1/C(=N/O)C(=O)O (gas phase, atoms numbered as in the SMILES, hydrogens last, machine-learned potential, ±0.1 kcal/mol)**

conformer: shape | ΔE (kcal/mol)
1: O1-C2-C3-C4 57°; C7-C8-C9-O10 168°; C8-C9-O11-H34 -176°; C8-N12-B13-O14 -2°; N12-B13-O14-H35 -172°; hydrogen bond O15-H···O1 1.95 Å; hydrogen bond O21-H···O23 1.74 Å | 0.00
2: O1-C2-C3-C4 34°; C7-C8-C9-O10 -137°; C8-C9-O11-H34 175°; C8-N12-B13-O14 -174°; N12-B13-O14-H35 -176°; C3 on C4 equatorial; C16 on C5 equatorial; C9 on C8 axial; B13 on N12 equatorial; hydrogen bond O15-H···O10 1.99 Å; hydrogen bond O21-H···O23 1.75 Å | 2.99
3: O1-C2-C3-C4 115°; C7-C8-C9-O10 -6°; C8-C9-O11-H34 178°; C8-N12-B13-O14 174°; N12-B13-O14-H35 -176° | 5.28
4: O1-C2-C3-C4 -85°; C7-C8-C9-O10 128°; C8-C9-O11-H34 -177°; C8-N12-B13-O14 28°; N12-B13-O14-H35 -171°; C3 on C4 equatorial; C16 on C5 equatorial; C9 on C8 axial; B13 on N12 axial; hydrogen bond O21-H···O23 1.76 Å | 5.60
5: O1-C2-C3-C4 -89°; C7-C8-C9-O10 151°; C8-C9-O11-H34 -176°; C8-N12-B13-O14 -169°; N12-B13-O14-H35 29°; hydrogen bond O14-H···O1 2.10 Å | 7.40